# Computed conformers (isolated molecules, atoms numbered as in the SMILES, hydrogens last, ±0.1 kcal/mol)

## C#Cc1nccc2c([C@@H](CC)P(C)C)sc(/C=N/OC(F)(F)F)c12

{"conformer": "1", "shape": "C7-C8-C9-C10 124°; C8-C9-C10-C11 -62°; C8-C9-P12-C13 60°; S15-C16-C17-N18 -2°; C17-N18-O19-C20 178°", "energy_above_the_lowest_kcal_per_mol": 0.00}
{"conformer": "2", "shape": "C7-C8-C9-C10 139°; C8-C9-C10-C11 -65°; C8-C9-P12-C13 40°; S15-C16-C17-N18 -3°; C17-N18-O19-C20 -180°", "energy_above_the_lowest_kcal_per_mol": 0.00}
{"conformer": "3", "shape": "C7-C8-C9-C10 140°; C8-C9-C10-C11 -65°; C8-C9-P12-C13 43°; S15-C16-C17-N18 -1°; C17-N18-O19-C20 -178°", "energy_above_the_lowest_kcal_per_mol": 0.03}
{"conformer": "4", "shape": "C7-C8-C9-C10 -64°; C8-C9-C10-C11 -61°; C8-C9-P12-C13 159°; S15-C16-C17-N18 4°; C17-N18-O19-C20 -178°", "energy_above_the_lowest_kcal_per_mol": 0.25}
{"conformer": "5", "shape": "C7-C8-C9-C10 -46°; C8-C9-C10-C11 -52°; C8-C9-P12-C13 50°; S15-C16-C17-N18 5°; C17-N18-O19-C20 -179°", "energy_above_the_lowest_kcal_per_mol": 1.87}

## C#Cc1nccc2nc(C#N)n(CC)c12

{"conformer": "1", "shape": "C9-N12-C13-C14 -93°", "energy_above_the_lowest_kcal_per_mol": 0.00}
{"conformer": "2", "shape": "C9-N12-C13-C14 0°", "energy_above_the_lowest_kcal_per_mol": 4.66}